Computed reaction energies (isolated molecules, 298.15 K, machine-learned potential, ±0.7 kcal/mol):

reaction: type; reaction enthalpy (kcal/mol)
c1ccc(CN2CCOC(C3CC3)C2)cc1 + hydrogen, [H][H] -> CCCC1CN(Cc2ccccc2)CCO1: opening of the three-membered ring with hydrogen; -36.3
c1ccc(CN2CCOC(C3CC3)C2)cc1 + chlorine, ClCl -> ClC1C(C2CC2)OCCN1Cc1ccccc1 + hydrogen chloride, Cl: chlorination of a saturated carbon; -34.9
CS(=O)C(F)c1ccccc1 + nitric acid, O[N+](=O)[O-] -> CS(=O)C(F)c1ccccc1[N+](=O)[O-] + water, O: nitration of the aromatic ring with nitric acid; -26.4
CS(=O)C(F)c1ccccc1 + chlorine, ClCl -> O=S(CCl)C(F)c1ccccc1 + hydrogen chloride, Cl: chlorination of a saturated carbon; -24.4
C=COCC=Cc1ccc([N+](=O)[O-])cc1 + water, O -> CC(O)OCC=Cc1ccc([N+](=O)[O-])cc1: addition of water to the C=C bond; -16.8
C=COCC=Cc1ccc([N+](=O)[O-])cc1 + methane, C -> C=CCOC=C + Cc1ccc([N+](=O)[O-])cc1: exchange of groups with methane; 6.7
C#CCOC(=O)C(O)C(C)(C)C + methane, C -> C#CCOC(=O)C(C)O + isobutane, CC(C)C: exchange of groups with methane; 4.4
C#CCOC(=O)C(O)C(C)(C)C + methane, C -> C#CCOC(C)=O + CC(C)(C)CO: exchange of groups with methane; 4.8
C=CN1CCOC(C)C1 + 1,3-butadiene, C=CC=C -> CC1CN(C2CC=CCC2)CCO1: Diels-Alder reaction with 1,3-butadiene; -31.5
C=CN1CCOC(C)C1 + water, O -> CC1CN(C(C)O)CCO1: addition of water to the C=C bond; -11.4
CSC1CCCC1O + chlorine, ClCl -> CSC1CC(Cl)CC1O + hydrogen chloride, Cl: chlorination of a saturated carbon; -30.8
CSC1CCCC1O -> CSC1CCCC1=O + hydrogen, [H][H]: loss of hydrogen from the alcohol; 13.6
CCC1OCCCS1 + methane, C -> ethane, CC + CC1OCCCS1: exchange of groups with methane; 2.7
CCC1OCCCS1 + chlorine, ClCl -> CCC1(Cl)OCCCS1 + hydrogen chloride, Cl: chlorination of a saturated carbon; -32.2